# Computed electron affinities of radicals (gas phase, 298.15 K, ±0.03 eV)

radical: anion, electron affinity (eV)
COC(=O)c1cc(O[C](C(C)=O)C(F)F)nc(C#CC(F)F)c1C: COC(=O)c1cc(O[C-](C(C)=O)C(F)F)nc(C#CC(F)F)c1C, 2.697
[CH2]C(=O)C(Oc1cc(C(=O)OC)c(C)c(C#CC(F)F)n1)C(F)F: [CH2-]C(=O)C(Oc1cc(C(=O)OC)c(C)c(C#CC(F)F)n1)C(F)F, 2.540